# Conformers (computed, gas phase, atoms numbered as in the SMILES, hydrogens last, ±0.1 kcal/mol)

## Clc1nc(CCC[C@H]2C[C@H]3CC[C@H]3C2)cc2[nH]cnc12

| conformer | shape | ΔE (kcal/mol) |
| --- | --- | --- |
| 1 | N3-C4-C5-C6 61°; C4-C5-C6-C7 60°; C5-C6-C7-C8 -175°; C6-C7-C8-C9 66° | 0.00 |
| 2 | N3-C4-C5-C6 64°; C4-C5-C6-C7 63°; C5-C6-C7-C8 -180°; C6-C7-C8-C9 62° | 0.53 |
| 3 | N3-C4-C5-C6 -54°; C4-C5-C6-C7 -65°; C5-C6-C7-C8 76°; C6-C7-C8-C9 60° | 0.55 |
| 4 | N3-C4-C5-C6 57°; C4-C5-C6-C7 58°; C5-C6-C7-C8 59°; C6-C7-C8-C9 57° | 0.73 |
| 5 | N3-C4-C5-C6 96°; C4-C5-C6-C7 -58°; C5-C6-C7-C8 -59°; C6-C7-C8-C9 -178° | 0.93 |

## Clc1nc(COC2C[C@@H]3CCC[C@H]3C2)nc2ccccc12

| conformer | shape | ΔE (kcal/mol) |
| --- | --- | --- |
| 1 | N3-C4-C5-O6 66°; C4-C5-O6-C7 67°; C5-O6-C7-C8 -86° | 0.00 |
| 2 | N3-C4-C5-O6 -55°; C4-C5-O6-C7 -64°; C5-O6-C7-C8 176° | 0.19 |
| 3 | N3-C4-C5-O6 92°; C4-C5-O6-C7 -66°; C5-O6-C7-C8 -150° | 0.34 |
| 4 | N3-C4-C5-O6 -41°; C4-C5-O6-C7 94°; C5-O6-C7-C8 78° | 0.45 |
| 5 | N3-C4-C5-O6 1°; C4-C5-O6-C7 78°; C5-O6-C7-C8 -161° | 0.45 |

## Clc1nc(CO[C@@H]2C[C@H]3CCC[C@H]3C2)nc2ccccc12

| conformer | shape | ΔE (kcal/mol) |
| --- | --- | --- |
| 1 | N3-C4-C5-O6 -175°; C4-C5-O6-C7 -106°; C5-O6-C7-C8 -175° | 0.00 |
| 2 | N3-C4-C5-O6 -176°; C4-C5-O6-C7 -77°; C5-O6-C7-C8 -85° | 0.26 |
| 3 | N3-C4-C5-O6 75°; C4-C5-O6-C7 -179°; C5-O6-C7-C8 -78° | 0.41 |
| 4 | N3-C4-C5-O6 60°; C4-C5-O6-C7 -176°; C5-O6-C7-C8 -79° | 0.50 |
| 5 | N3-C4-C5-O6 108°; C4-C5-O6-C7 -71°; C5-O6-C7-C8 -79° | 0.76 |

## Clc1ncc(NCc2cnc3c(c2)CCCCCC3)s1

| conformer | shape | ΔE (kcal/mol) |
| --- | --- | --- |
| 1 | C4-C5-N6-C7 -135°; C5-N6-C7-C8 -75°; N6-C7-C8-C9 137° | 0.00 |
| 2 | C4-C5-N6-C7 148°; C5-N6-C7-C8 -176°; N6-C7-C8-C9 121° | 0.52 |
| 3 | C4-C5-N6-C7 -11°; C5-N6-C7-C8 74°; N6-C7-C8-C9 27° | 0.58 |
| 4 | C4-C5-N6-C7 -8°; C5-N6-C7-C8 -64°; N6-C7-C8-C9 163° | 0.66 |
| 5 | C4-C5-N6-C7 144°; C5-N6-C7-C8 -177°; N6-C7-C8-C9 -53° | 1.11 |

## Clc1nccc(/N=N/c2cccc3ccncc23)n1

| conformer | shape | ΔE (kcal/mol) |
| --- | --- | --- |
| 1 | C5-C6-N7-N8 22°; N7-N8-C9-C10 -3° | 0.00 |
| 2 | C5-C6-N7-N8 22°; N7-N8-C9-C10 10° | 0.05 |
| 3 | C5-C6-N7-N8 6°; N7-N8-C9-C10 -7° | 0.08 |
| 4 | C5-C6-N7-N8 151°; N7-N8-C9-C10 -4° | 1.10 |

## Clc1ncnc(NCN2CCCC[C@@H]3CCCC[C@H]32)n1

| conformer | shape | ΔE (kcal/mol) |
| --- | --- | --- |
| 1 | N5-C6-N7-C8 8°; C6-N7-C8-N9 99°; N7-C8-N9-C10 87°; C13 on C14 equatorial; N9 on C19 equatorial | 0.00 |
| 2 | N5-C6-N7-C8 -9°; C6-N7-C8-N9 -113°; N7-C8-N9-C10 73°; C13 on C14 equatorial; N9 on C19 equatorial | 2.57 |
| 3 | N5-C6-N7-C8 0°; C6-N7-C8-N9 -153°; N7-C8-N9-C10 74°; C13 on C14 equatorial; N9 on C19 equatorial | 2.90 |
| 4 | N5-C6-N7-C8 8°; C6-N7-C8-N9 96°; N7-C8-N9-C10 68° | 5.36 |